# Conformers of OCO/N=C/O/N=C\C(=N\O)c1nc(F)n[nH]1, computed (gas phase, atoms numbered as in the SMILES, hydrogens last, ±0.1 kcal/mol)

conformer: shape | energy above the lowest (kcal/mol)
1: H18-O1-C2-O3 69°; O1-C2-O3-N4 -70°; C2-O3-N4-C5 175°; N4-C5-O6-N7 180°; C5-O6-N7-C8 179°; hydrogen bond N17-H···O11 2.05 Å | 0.00
2: H18-O1-C2-O3 69°; O1-C2-O3-N4 -70°; C2-O3-N4-C5 173°; N4-C5-O6-N7 177°; C5-O6-N7-C8 -179°; hydrogen bond N17-H···O11 2.05 Å | 0.01
3: H18-O1-C2-O3 -64°; O1-C2-O3-N4 -76°; C2-O3-N4-C5 165°; N4-C5-O6-N7 174°; C5-O6-N7-C8 174° | 1.64